Conformers, computed (isolated molecules, atoms numbered as in the SMILES, hydrogens last, ±0.1 kcal/mol):

**CCCSC[Si](C)(C)C**

conformer,shape,energy above the lowest (kcal/mol)
1,C1-C2-C3-S4 63°; C2-C3-S4-C5 67°; C3-S4-C5-Si6 174°; S4-C5-Si6-C7 -62°,0.00
2,C1-C2-C3-S4 179°; C2-C3-S4-C5 70°; C3-S4-C5-Si6 175°; S4-C5-Si6-C7 -180°,0.04
3,C1-C2-C3-S4 -180°; C2-C3-S4-C5 180°; C3-S4-C5-Si6 -180°; S4-C5-Si6-C7 61°,0.31
4,C1-C2-C3-S4 65°; C2-C3-S4-C5 179°; C3-S4-C5-Si6 -179°; S4-C5-Si6-C7 -179°,0.58
5,C1-C2-C3-S4 62°; C2-C3-S4-C5 -96°; C3-S4-C5-Si6 177°; S4-C5-Si6-C7 177°,0.96

**C1CC[C@H]2[C@H](C1)C[C@H]1SCNC[C@H]21**

conformer,shape,energy above the lowest (kcal/mol)
1,C13 on C4 equatorial; C7 on C5 equatorial; C7 on C8 equatorial; C4 on C13 equatorial,0.00
2,C13 on C4 equatorial; C7 on C5 equatorial; C7 on C8 equatorial; C4 on C13 equatorial,2.80
3,differs in other angles,5.17
4,differs in other angles,7.97

**C1CC[C@H]2[C@H](C1)C[C@@H]1SCNC[C@H]21**

conformer,shape,energy above the lowest (kcal/mol)
1,differs in other angles,0.00
2,differs in other angles,5.95
3,differs in other angles,7.81

**CC#C/C=C/C=C\C1CCC1**

conformer,shape,energy above the lowest (kcal/mol)
1,C4-C5-C6-C7 -180°; C6-C7-C8-C9 128°,0.00
2,C4-C5-C6-C7 -179°; C6-C7-C8-C9 179°,1.87
3,C4-C5-C6-C7 180°; C6-C7-C8-C9 -54°,2.64

**CC#C/C=C\C=C/C1CCC1**

conformer,shape,energy above the lowest (kcal/mol)
1,C4-C5-C6-C7 179°; C6-C7-C8-C9 128°,0.00
2,C4-C5-C6-C7 179°; C6-C7-C8-C9 130°,0.00
3,C4-C5-C6-C7 -179°; C6-C7-C8-C9 179°,1.85
4,C4-C5-C6-C7 -180°; C6-C7-C8-C9 54°,2.77
5,C4-C5-C6-C7 -180°; C6-C7-C8-C9 -54°,2.78

**CC#C/C=C\C=C\C1CCC1**

conformer,shape,energy above the lowest (kcal/mol)
1,C4-C5-C6-C7 -180°; C6-C7-C8-C9 -128°,0.00
2,C4-C5-C6-C7 179°; C6-C7-C8-C9 132°,1.06
3,C4-C5-C6-C7 179°; C6-C7-C8-C9 -52°,1.77
4,C4-C5-C6-C7 -4°; C6-C7-C8-C9 -129°,3.28
5,C4-C5-C6-C7 0°; C6-C7-C8-C9 -10°,3.88